# Conformers (computed, isolated molecules, atoms numbered as in the SMILES, hydrogens last, ±0.4 kJ/mol)

## O=[N+]([O-])[SiH2]Cc1ccncc1

| conformer | shape | relative energy (kJ/mol) |
| --- | --- | --- |
| 1 | O1-N2-Si4-C5 -37°; N2-Si4-C5-C6 -65°; Si4-C5-C6-C7 -87° | 0.00 |
| 2 | O1-N2-Si4-C5 -88°; N2-Si4-C5-C6 -180°; Si4-C5-C6-C7 -89° | 3.03 |

## O=[N+]([O-])c1ccc(C[SiH2]Cl)cc1

| conformer | shape | relative energy (kJ/mol) |
| --- | --- | --- |
| 1 | O1-N2-C4-C5 -180°; C6-C7-C8-Si9 89°; C7-C8-Si9-Cl10 180° | 0.00 |
| 2 | O1-N2-C4-C5 0°; C6-C7-C8-Si9 -89°; C7-C8-Si9-Cl10 -64° | 0.01 |

## O=[N+]([O-])c1ccc([SiH2]CCCl)cc1

| conformer | shape | relative energy (kJ/mol) |
| --- | --- | --- |
| 1 | O1-N2-C4-C5 179°; C6-C7-Si8-C9 -90°; C7-Si8-C9-C10 45°; Si8-C9-C10-Cl11 60° | 0.00 |
| 2 | O1-N2-C4-C5 179°; C6-C7-Si8-C9 109°; C7-Si8-C9-C10 -60°; Si8-C9-C10-Cl11 -179° | 2.49 |
| 3 | O1-N2-C4-C5 180°; C6-C7-Si8-C9 -88°; C7-Si8-C9-C10 -180°; Si8-C9-C10-Cl11 -180° | 3.94 |
| 4 | O1-N2-C4-C5 180°; C6-C7-Si8-C9 -67°; C7-Si8-C9-C10 -86°; Si8-C9-C10-Cl11 58° | 4.51 |
| 5 | O1-N2-C4-C5 0°; C6-C7-Si8-C9 -83°; C7-Si8-C9-C10 162°; Si8-C9-C10-Cl11 58° | 5.03 |

## OB(O)C[SiH2]CF

| conformer | shape | relative energy (kJ/mol) |
| --- | --- | --- |
| 1 | H8-O1-B2-O3 -177°; O1-B2-O3-H9 0°; O1-B2-C4-Si5 -70°; B2-C4-Si5-C6 48°; C4-Si5-C6-F7 41° | 0.00 |
| 2 | H8-O1-B2-O3 2°; O1-B2-O3-H9 -179°; O1-B2-C4-Si5 -63°; B2-C4-Si5-C6 74°; C4-Si5-C6-F7 62° | 9.04 |
| 3 | H8-O1-B2-O3 2°; O1-B2-O3-H9 -179°; O1-B2-C4-Si5 -20°; B2-C4-Si5-C6 -53°; C4-Si5-C6-F7 -174° | 15.98 |
| 4 | H8-O1-B2-O3 3°; O1-B2-O3-H9 -6°; O1-B2-C4-Si5 81°; B2-C4-Si5-C6 44°; C4-Si5-C6-F7 -64° | 18.15 |

## OB(O)C[SiH2]Cc1ccccc1

| conformer | shape | relative energy (kJ/mol) |
| --- | --- | --- |
| 1 | H13-O1-B2-O3 1°; O1-B2-O3-H14 -177°; O1-B2-C4-Si5 98°; B2-C4-Si5-C6 97°; C4-Si5-C6-C7 -53° | 0.00 |
| 2 | H13-O1-B2-O3 1°; O1-B2-O3-H14 -180°; O1-B2-C4-Si5 -71°; B2-C4-Si5-C6 70°; C4-Si5-C6-C7 59° | 4.28 |
| 3 | H13-O1-B2-O3 -5°; O1-B2-O3-H14 7°; O1-B2-C4-Si5 -120°; B2-C4-Si5-C6 52°; C4-Si5-C6-C7 -61° | 15.97 |
| 4 | H13-O1-B2-O3 177°; O1-B2-O3-H14 176°; O1-B2-C4-Si5 -138°; B2-C4-Si5-C6 66°; C4-Si5-C6-C7 -60° | 18.67 |

## OB(O)C[SiH2]F

| conformer | shape | relative energy (kJ/mol) |
| --- | --- | --- |
| 1 | H7-O1-B2-O3 180°; O1-B2-O3-H8 -1°; O1-B2-C4-Si5 -96°; B2-C4-Si5-F6 178° | 0.00 |
| 2 | H7-O1-B2-O3 0°; O1-B2-O3-H8 1°; O1-B2-C4-Si5 98°; B2-C4-Si5-F6 -175° | 9.97 |
| 3 | H7-O1-B2-O3 0°; O1-B2-O3-H8 0°; O1-B2-C4-Si5 -2°; B2-C4-Si5-F6 -179° | 14.43 |